Conformers, computed (gas phase, atoms numbered as in the SMILES, hydrogens last, from a machine-learned potential, ±0.4 kJ/mol)

CO[C@H](O)Cc1ccccc1OC(C)=O

| conformer | shape | ΔE (kJ/mol) |
| --- | --- | --- |
| 1 | C1-O2-C3-O4 -63°; O2-C3-O4-H20 -63°; O2-C3-C5-C6 63°; C3-C5-C6-C7 -86°; C10-C11-O12-C13 75°; hydrogen bond O4-H···O15 2.25 Å | 0.0 |
| 2 | C1-O2-C3-O4 -64°; O2-C3-O4-H20 -64°; O2-C3-C5-C6 61°; C3-C5-C6-C7 -84°; C10-C11-O12-C13 77°; hydrogen bond O4-H···O15 2.20 Å | 0.3 |
| 3 | C1-O2-C3-O4 -64°; O2-C3-O4-H20 165°; O2-C3-C5-C6 -174°; C3-C5-C6-C7 87°; C10-C11-O12-C13 -76°; hydrogen bond O4-H···O15 2.24 Å | 7.4 |
| 4 | C1-O2-C3-O4 -70°; O2-C3-O4-H20 -62°; O2-C3-C5-C6 -68°; C3-C5-C6-C7 103°; C10-C11-O12-C13 100° | 9.1 |

CO[C@H](O)Cn1cnnn1

| conformer | shape | ΔE (kJ/mol) |
| --- | --- | --- |
| 1 | C1-O2-C3-O4 -62°; O2-C3-O4-H15 -75°; O2-C3-C5-N6 57°; C3-C5-N6-C7 -106°; hydrogen bond O4-H···N10 2.12 Å | 0.0 |
| 2 | C1-O2-C3-O4 -73°; O2-C3-O4-H15 -53°; O2-C3-C5-N6 -65°; C3-C5-N6-C7 79° | 5.7 |
| 3 | C1-O2-C3-O4 -67°; O2-C3-O4-H15 99°; O2-C3-C5-N6 -176°; C3-C5-N6-C7 -90° | 9.0 |
| 4 | C1-O2-C3-O4 -72°; O2-C3-O4-H15 88°; O2-C3-C5-N6 -61°; C3-C5-N6-C7 86° | 9.6 |

CO[C@H](O)[P@](CNO)c1ccccn1

| conformer | shape | ΔE (kJ/mol) |
| --- | --- | --- |
| 1 | C1-O2-C3-O4 -63°; O2-C3-O4-H19 -70°; O2-C3-P5-C6 -177°; C3-P5-C6-N7 -61°; P5-C6-N7-O8 171°; hydrogen bond O4-H···N14 1.83 Å; hydrogen bond N7-H···O4 2.17 Å | 0.0 |
| 2 | C1-O2-C3-O4 -64°; O2-C3-O4-H19 -76°; O2-C3-P5-C6 168°; C3-P5-C6-N7 166°; P5-C6-N7-O8 54°; hydrogen bond O4-H···N14 1.89 Å | 0.7 |
| 3 | C1-O2-C3-O4 -65°; O2-C3-O4-H19 -74°; O2-C3-P5-C6 167°; C3-P5-C6-N7 79°; P5-C6-N7-O8 174°; hydrogen bond O4-H···N14 1.90 Å | 1.8 |
| 4 | C1-O2-C3-O4 -75°; O2-C3-O4-H19 -60°; O2-C3-P5-C6 -58°; C3-P5-C6-N7 -49°; P5-C6-N7-O8 -180°; hydrogen bond N7-H···N14 2.26 Å | 4.3 |
| 5 | C1-O2-C3-O4 -78°; O2-C3-O4-H19 -60°; O2-C3-P5-C6 -62°; C3-P5-C6-N7 -38°; P5-C6-N7-O8 -91°; hydrogen bond O8-H···N14 1.87 Å | 9.1 |

CO[C@H](O)S(=O)(=O)c1ncc(/C=N/O)nc1N

| conformer | shape | ΔE (kJ/mol) |
| --- | --- | --- |
| 1 | C1-O2-C3-O4 -72°; O2-C3-O4-H22 -68°; O2-C3-S5-O6 -61°; C3-S5-C8-N9 48°; C10-C11-C12-N13 0°; hydrogen bond O4-H···N9 2.06 Å; hydrogen bond N17-H···O6 1.99 Å | 0.0 |
| 2 | C1-O2-C3-O4 -77°; O2-C3-O4-H22 -62°; O2-C3-S5-O6 -162°; C3-S5-C8-N9 -54°; C10-C11-C12-N13 0°; hydrogen bond N17-H···O7 1.99 Å | 3.4 |
| 3 | C1-O2-C3-O4 -74°; O2-C3-O4-H22 -64°; O2-C3-S5-O6 -160°; C3-S5-C8-N9 -56°; C10-C11-C12-N13 0°; hydrogen bond N17-H···O7 1.99 Å | 3.5 |
| 4 | C1-O2-C3-O4 -78°; O2-C3-O4-H22 -59°; O2-C3-S5-O6 75°; C3-S5-C8-N9 50°; C10-C11-C12-N13 -1°; hydrogen bond N17-H···O6 1.99 Å | 7.1 |
| 5 | C1-O2-C3-O4 55°; O2-C3-O4-H22 -86°; O2-C3-S5-O6 93°; C3-S5-C8-N9 48°; C10-C11-C12-N13 0°; hydrogen bond O4-H···O6 2.15 Å; hydrogen bond N17-H···O6 2.00 Å | 9.5 |

CO[C@H](O)[Si@](C)(C1CCCC1)[C@@H](C=O)[Si](C)(C)C

| conformer | shape | ΔE (kJ/mol) |
| --- | --- | --- |
| 1 | C1-O2-C3-O4 -64°; O2-C3-O4-H23 -92°; O2-C3-Si5-C6 31°; C3-Si5-C7-C8 57°; C3-Si5-C12-C13 -70°; hydrogen bond O4-H···O14 1.85 Å | 0.0 |
| 2 | C1-O2-C3-O4 -66°; O2-C3-O4-H23 -66°; O2-C3-Si5-C6 -49°; C3-Si5-C7-C8 175°; C3-Si5-C12-C13 179° | 10.5 |
| 3 | C1-O2-C3-O4 -65°; O2-C3-O4-H23 -68°; O2-C3-Si5-C6 175°; C3-Si5-C7-C8 -174°; C3-Si5-C12-C13 -77° | 12.2 |
| 4 | C1-O2-C3-O4 -65°; O2-C3-O4-H23 -70°; O2-C3-Si5-C6 -49°; C3-Si5-C7-C8 168°; C3-Si5-C12-C13 178° | 12.9 |
| 5 | C1-O2-C3-O4 -65°; O2-C3-O4-H23 -68°; O2-C3-Si5-C6 -47°; C3-Si5-C7-C8 64°; C3-Si5-C12-C13 -178° | 14.6 |

CO[C@H](O)[Si@@](C)(C1CCCC1)[C@H](C=O)[Si](C)(C)C

| conformer | shape | ΔE (kJ/mol) |
| --- | --- | --- |
| 1 | C1-O2-C3-O4 -62°; O2-C3-O4-H23 -92°; O2-C3-Si5-C6 -175°; C3-Si5-C7-C8 -180°; C3-Si5-C12-C13 75°; hydrogen bond O4-H···O14 1.89 Å | 0.0 |
| 2 | C1-O2-C3-O4 -63°; O2-C3-O4-H23 -80°; O2-C3-Si5-C6 -180°; C3-Si5-C7-C8 48°; C3-Si5-C12-C13 62°; hydrogen bond O4-H···O14 1.86 Å | 13.8 |
| 3 | C1-O2-C3-O4 -67°; O2-C3-O4-H23 -68°; O2-C3-Si5-C6 -45°; C3-Si5-C7-C8 -171°; C3-Si5-C12-C13 -156° | 23.3 |
| 4 | C1-O2-C3-O4 -66°; O2-C3-O4-H23 -66°; O2-C3-Si5-C6 -40°; C3-Si5-C7-C8 -60°; C3-Si5-C12-C13 79° | 23.7 |